Heats of reaction (calculated, gas phase, 298.15 K, ±0.03 eV)

reaction	type	reaction enthalpy (eV)
NC(=O)c1nc(Cl)c(Cl)o1 + Cl ⇌ NC(=O)c1nc(Cl)co1 + ClCl	reverse of the chlorination of the aromatic ring	1.061
Cc1nc(Cl)co1 + NC=O ⇌ NC(=O)c1nc(Cl)co1 + C	reverse of the exchange of groups with methane	-0.169
NC(=O)c1nc(Cl)c([N+](=O)[O-])o1 + O ⇌ NC(=O)c1nc(Cl)co1 + O[N+](=O)[O-]	reverse of the nitration of the aromatic ring with nitric acid	0.795
N + O=C(O)c1nc(Cl)co1 ⇌ NC(=O)c1nc(Cl)co1 + O	reverse of the hydrolysis of the C(=O)-N bond	-0.247